Relaxed molecules, calculated positions (Å). Atoms in the order of the SMILES, hydrogens last

# COC(=O)[C@@](O)(C#N)CN

Bonds of each atom but hydrogen, with their lengths:
C1: O2 1.437, H11 1.086, H12 1.087, H13 1.083
O2: C1 1.437, C3 1.320
C3: O2 1.320, O4 1.204, C5 1.535
O4: C3 1.204
C5: C3 1.535, O6 1.400, C7 1.480, C9 1.528
O6: C5 1.400, H14 0.968
C7: C5 1.480, N8 1.157
N8: C7 1.157
C9: C5 1.528, N10 1.452, H15 1.087, H16 1.095
N10: C9 1.452, H17 1.012, H18 1.009

Double bond: C3=O4
Triple bond: C7#N8

Angles: C1–O2–C3 115°, O2–C3–O4 126°, O2–C3–C5 112°, O4–C3–C5 122°, C3–C5–O6 108°, C3–C5–C7 109°, C3–C5–C9 110°, O6–C5–C7 111°, O6–C5–C9 109°, C7–C5–C9 110°, C5–C7–N8 179°, C5–C9–N10 108°

18
COC(=O)[C@@](O)(C#N)CN
C -2.527 -0.005 1.030
O -1.379 -0.345 0.235
C -0.219 -0.163 0.837
O -0.058 0.229 1.964
C 0.969 -0.538 -0.060
O 2.152 -0.202 0.609
C 0.921 -1.992 -0.332
N 0.880 -3.123 -0.571
C 0.902 0.234 -1.377
N 0.802 1.646 -1.054
H -2.475 1.040 1.321
H -2.562 -0.632 1.917
H -3.383 -0.190 0.393
H 1.894 0.005 1.519
H 0.015 -0.079 -1.921
H 1.786 -0.048 -1.958
H 1.679 1.976 -0.673
H 0.603 2.187 -1.882

# COC/C=C/C=C\C=C\c1ccc(N)cc1

Bonds of each atom but hydrogen, with their lengths:
C1: O2 1.410, H17 1.087, H18 1.092, H19 1.096
O2: C1 1.410, C3 1.417
C3: O2 1.417, C4 1.495, H20 1.088, H21 1.098
C4: C3 1.495, C5 1.342, H22 1.086
C5: C4 1.342, C6 1.448, H23 1.085
C6: C5 1.448, C7 1.352, H24 1.083
C7: C6 1.352, C8 1.444, H25 1.085
C8: C7 1.444, C9 1.348, H26 1.082
C9: C8 1.348, C10 1.459, H27 1.085
C10: C9 1.459, C11 1.402, C16 1.397
C11: C10 1.402, C12 1.383, H28 1.081
C12: C11 1.383, C13 1.399, H29 1.082
C13: C12 1.399, N14 1.395, C15 1.394
N14: C13 1.395, H30 1.006, H31 1.005
C15: C13 1.394, C16 1.387, H32 1.082
C16: C10 1.397, C15 1.387, H33 1.083

Double bonds: C4=C5, C6=C7, C8=C9
Aromatic bonds: C10:C11, C10:C16, C11:C12, C12:C13, C13:C15, C15:C16

Angles: C1–O2–C3 112°, O2–C3–C4 113°, C3–C4–C5 124°, C4–C5–C6 123°, C5–C6–C7 126°, C6–C7–C8 127°, C7–C8–C9 122°, C8–C9–C10 127°, C9–C10–C11 123°, C9–C10–C16 119°, C11–C10–C16 117°, C10–C11–C12 121°, C11–C12–C13 121°, C12–C13–N14 121°, C12–C13–C15 119°, N14–C13–C15 121°, C13–C15–C16 120°, C10–C16–C15 122°

33
COC/C=C/C=C\C=C\c1ccc(N)cc1
C -4.873 2.559 -0.151
O -5.280 2.219 1.156
C -4.253 1.569 1.885
C -3.959 0.197 1.368
C -2.753 -0.194 0.927
C -2.480 -1.527 0.432
C -1.287 -1.979 -0.017
C -0.054 -1.231 -0.081
C 1.092 -1.773 -0.539
C 2.394 -1.123 -0.642
C 2.622 0.212 -0.279
C 3.877 0.783 -0.386
C 4.962 0.039 -0.862
N 6.213 0.634 -1.024
C 4.748 -1.288 -1.233
C 3.485 -1.851 -1.123
H -5.709 3.071 -0.620
H -4.612 1.676 -0.739
H -4.008 3.231 -0.128
H -4.616 1.521 2.910
H -3.338 2.176 1.872
H -4.791 -0.500 1.351
H -1.943 0.527 0.942
H -3.319 -2.212 0.425
H -1.235 -3.006 -0.363
H -0.063 -0.203 0.257
H 1.063 -2.807 -0.867
H 1.808 0.817 0.096
H 4.024 1.817 -0.105
H 6.383 1.420 -0.420
H 6.986 -0.009 -1.019
H 5.572 -1.878 -1.611
H 3.340 -2.884 -1.414

# Clc1ccccn1

Bonds of each atom but hydrogen, with their lengths:
Cl1: C2 1.732
C2: Cl1 1.732, C3 1.392, N7 1.318
C3: C2 1.392, C4 1.385, H8 1.079
C4: C3 1.385, C5 1.390, H9 1.081
C5: C4 1.390, C6 1.386, H10 1.079
C6: C5 1.386, N7 1.339, H11 1.082
N7: C2 1.318, C6 1.339

Aromatic bonds: C2:C3, C2:N7, C3:C4, C4:C5, C5:C6, C6:N7

Angles: Cl1–C2–C3 118°, Cl1–C2–N7 117°, C3–C2–N7 125°, C2–C3–C4 117°, C3–C4–C5 119°, C4–C5–C6 118°, C5–C6–N7 124°, C2–N7–C6 117°

11
Clc1ccccn1
Cl -1.493 2.453 -1.191
C -0.697 1.114 -0.434
C 0.021 0.230 -1.235
C 0.652 -0.831 -0.606
C 0.541 -0.958 0.774
C -0.202 -0.014 1.465
N -0.820 1.017 0.875
H 0.073 0.380 -2.302
H 1.221 -1.545 -1.185
H 1.018 -1.769 1.303
H -0.315 -0.075 2.539

# O=C(OCS)OCc1ccncc1

Bonds of each atom but hydrogen, with their lengths:
O1: C2 1.203
C2: O1 1.203, O3 1.332, O6 1.331
O3: C2 1.332, C4 1.430
C4: O3 1.430, S5 1.796, H14 1.083, H15 1.086
S5: C4 1.796, H16 1.337
O6: C2 1.331, C7 1.438
C7: O6 1.438, C8 1.501, H17 1.086, H18 1.088
C8: C7 1.501, C9 1.393, C13 1.388
C9: C8 1.393, C10 1.388, H19 1.081
C10: C9 1.388, N11 1.337, H20 1.081
N11: C10 1.337, C12 1.334
C12: N11 1.334, C13 1.390, H21 1.082
C13: C8 1.388, C12 1.390, H22 1.080

Double bond: O1=C2
Aromatic bonds: C8:C9, C8:C13, C9:C10, C10:N11, N11:C12, C12:C13

Angles: O1–C2–O3 126°, O1–C2–O6 126°, O3–C2–O6 108°, C2–O3–C4 114°, O3–C4–S5 114°, C2–O6–C7 114°, O6–C7–C8 111°, C7–C8–C9 121°, C7–C8–C13 122°, C9–C8–C13 118°, C8–C9–C10 119°, C9–C10–N11 124°, C10–N11–C12 117°, N11–C12–C13 124°, C8–C13–C12 119°

22
O=C(OCS)OCc1ccncc1
O 1.278 0.762 0.936
C 0.227 0.606 1.501
O 0.067 0.132 2.736
C 1.292 -0.145 3.420
S 2.141 1.317 4.026
O -0.978 0.879 1.007
C -0.967 1.335 -0.357
C -0.802 0.191 -1.315
C -1.712 -0.863 -1.323
C -1.528 -1.899 -2.228
N -0.525 -1.945 -3.111
C 0.341 -0.930 -3.092
C 0.251 0.147 -2.218
H 1.002 -0.726 4.287
H 1.949 -0.719 2.774
H 2.693 1.643 2.853
H -1.935 1.810 -0.483
H -0.175 2.069 -0.489
H -2.544 -0.882 -0.633
H -2.219 -2.730 -2.252
H 1.150 -0.984 -3.809
H 0.996 0.929 -2.235

# C=CC[C@@](N)(C#N)C(C)=O

Bonds of each atom but hydrogen, with their lengths:
C1: C2 1.332, H11 1.083, H12 1.080
C2: C1 1.332, C3 1.495, H13 1.085
C3: C2 1.495, C4 1.559, H14 1.090, H15 1.092
C4: C3 1.559, N5 1.445, C6 1.475, C8 1.546
N5: C4 1.445, H16 1.013, H17 1.012
C6: C4 1.475, N7 1.157
N7: C6 1.157
C8: C4 1.546, C9 1.498, O10 1.206
C9: C8 1.498, H18 1.091, H19 1.086, H20 1.089
O10: C8 1.206

Double bonds: C1=C2, C8=O10
Triple bond: C6#N7

Angles: C1–C2–C3 124°, C2–C3–C4 112°, C3–C4–N5 114°, C3–C4–C6 108°, C3–C4–C8 106°, N5–C4–C6 110°, N5–C4–C8 108°, C6–C4–C8 110°, C4–C6–N7 177°, C4–C8–C9 118°, C4–C8–O10 118°, C9–C8–O10 123°

20
C=CC[C@@](N)(C#N)C(C)=O
C -1.520 -2.080 1.683
C -1.203 -1.589 0.486
C -0.903 -0.146 0.236
C 0.609 0.083 -0.067
N 1.494 -0.308 1.006
C 0.955 -0.663 -1.292
N 1.174 -1.249 -2.265
C 0.769 1.602 -0.304
C 0.533 2.133 -1.685
O 1.037 2.305 0.639
H -1.603 -1.435 2.549
H -1.718 -3.132 1.824
H -1.128 -2.255 -0.367
H -1.138 0.451 1.117
H -1.498 0.222 -0.602
H 1.524 0.448 1.680
H 1.150 -1.145 1.460
H 1.394 1.885 -2.307
H 0.410 3.211 -1.642
H -0.334 1.664 -2.148

# C=CO[C@@H](/C=C/S)c1ccc(OC)cc1

Bonds of each atom but hydrogen, with their lengths:
C1: C2 1.334, H16 1.078, H17 1.076
C2: C1 1.334, O3 1.357, H18 1.081
O3: C2 1.357, C4 1.431
C4: O3 1.431, C5 1.503, C8 1.505, H19 1.098
C5: C4 1.503, C6 1.334, H20 1.084
C6: C5 1.334, S7 1.749, H21 1.082
S7: C6 1.749, H22 1.338
C8: C4 1.505, C9 1.388, C15 1.396
C9: C8 1.388, C10 1.395, H23 1.081
C10: C9 1.395, C11 1.393, H24 1.079
C11: C10 1.393, O12 1.359, C14 1.396
O12: C11 1.359, C13 1.414
C13: O12 1.414, H25 1.092, H26 1.090, H27 1.085
C14: C11 1.396, C15 1.383, H28 1.080
C15: C8 1.396, C14 1.383, H29 1.083

Double bonds: C1=C2, C5=C6
Aromatic bonds: C8:C9, C8:C15, C9:C10, C10:C11, C11:C14, C14:C15

Angles: C1–C2–O3 128°, C2–O3–C4 117°, O3–C4–C5 105°, O3–C4–C8 112°, C5–C4–C8 114°, C4–C5–C6 124°, C5–C6–S7 127°, C4–C8–C9 121°, C4–C8–C15 120°, C9–C8–C15 119°, C8–C9–C10 121°, C9–C10–C11 120°, C10–C11–O12 124°, C10–C11–C14 120°, O12–C11–C14 116°, C11–O12–C13 117°, C11–C14–C15 120°, C8–C15–C14 121°

29
C=CO[C@@H](/C=C/S)c1ccc(OC)cc1
C -0.654 -2.994 1.543
C -1.434 -2.084 2.129
O -1.990 -0.973 1.583
C -1.786 -0.771 0.181
C -2.847 0.208 -0.236
C -2.604 1.337 -0.903
S -3.785 2.507 -1.446
C -0.384 -0.323 -0.133
C 0.306 0.521 0.726
C 1.591 0.968 0.419
C 2.189 0.570 -0.774
O 3.434 0.943 -1.170
C 4.160 1.786 -0.297
C 1.502 -0.275 -1.647
C 0.231 -0.715 -1.323
H -0.317 -3.828 2.138
H -0.325 -2.932 0.520
H -1.714 -2.162 3.170
H -1.975 -1.727 -0.325
H -3.860 -0.067 0.036
H -1.594 1.615 -1.174
H -4.863 1.891 -0.948
H -0.158 0.827 1.653
H 2.104 1.617 1.111
H 3.647 2.739 -0.152
H 4.319 1.308 0.670
H 5.117 1.960 -0.777
H 1.985 -0.575 -2.565
H -0.294 -1.374 -2.004